Geometry (calculated, gas phase, Å, at the energy minimum)

19
C5H10Cl2O2
O 1.9525 0.4689 -0.4036
Cl -3.0614 0.7813 1.5304
H -1.3580 1.2772 -0.8540
H 0.0906 1.8965 -0.0536
H 1.7587 -2.0961 0.3392
O -1.1914 -1.1868 -0.0907
H 2.7255 0.2493 -0.9319
H -1.9908 -0.9782 0.4012
H 0.1649 -0.3291 1.2253
Cl 2.7866 -2.1212 -1.7723
C -0.2236 -0.1950 0.2071
H 0.6220 -2.5655 -0.9536
C -0.7612 1.2225 0.0579
H -0.9842 1.6590 2.1630
C 0.9281 -0.4379 -0.7583
C -1.5561 1.7261 1.2414
C 1.4021 -1.8727 -0.6629
H -1.8805 2.7511 1.0941
H 0.5760 -0.2492 -1.7787

Structure: O[C@H](CCCl)[C@@H](O)CCl

53
C17H29NO5S
O -1.5493 0.5578 -0.0522
C 1.4198 0.3041 0.4957
H -1.2721 -4.2212 3.6200
O -0.8779 -1.0319 -1.4615
C -0.6678 -3.8186 2.8055
N 1.6694 -1.1162 0.6677
C 0.0219 1.1031 -3.8412
H 1.3244 -0.9794 -2.1223
H -0.0414 5.4859 -3.8523
C 1.0113 -1.7339 1.7858
H 2.6519 -1.3356 0.6679
H -0.5363 -1.4665 4.2589
H 2.6566 -2.9705 2.3970
C 0.8063 -3.7710 3.1953
H -0.9859 0.3851 2.6996
H -0.4933 4.8854 -1.1709
H 1.5869 -3.6836 1.1787
H -2.0543 0.4699 4.0978
C -1.8172 -0.1106 3.2045
H -1.7440 -1.3695 -1.1984
C 0.2698 4.6569 -3.2166
O -0.3508 -1.8594 1.4153
H 1.9399 0.1773 -4.1000
H 1.2625 4.8712 -2.8184
C 1.5615 0.0771 -2.0156
H 1.0656 -1.0984 2.6866
C -0.5124 2.4712 -3.4521
S 0.6800 2.4589 -0.8593
H 0.0101 1.0842 -4.9320
H 1.1820 -4.7786 3.3728
H 2.3548 0.8697 0.5136
C -1.4167 -1.5193 3.6138
C -0.6820 0.0785 -0.7439
C -0.6875 2.8500 -1.9824
H -0.6830 0.3368 -3.5141
H -2.1515 -2.5448 1.9141
H 0.9311 -3.2208 4.1309
H 2.6092 0.1299 -1.7083
H -1.6022 2.4387 -1.5604
O 0.3487 3.4650 -3.9987
H 1.9918 1.7387 -3.3201
C 1.4401 0.8000 -3.3565
H -0.7863 -4.4844 1.9482
H -2.6586 0.0832 1.4749
H 0.7897 0.6812 1.3029
C 0.7301 0.6388 -0.8548
C -0.7358 4.3747 -2.1010
C -1.1923 -2.4402 2.4189
H -2.2206 -1.9575 4.2098
H -1.5107 2.5761 -3.9033
H -1.7402 4.6706 -2.4023
C 1.6136 -3.0901 2.0952
O -2.9589 -0.1178 2.3670

Structure: O=C(O)[C@@]1(CN[C@@H]2CCC[C@@H](CCO)O2)CCC[C@@H]2OCC[C@@H]2S1

53
C17H29NO5S
H -1.4764 -3.8180 2.9149
C 2.8838 0.8840 1.2164
C -4.4153 -2.3297 0.3479
H 1.5680 2.5947 0.9905
C -1.9271 -2.8947 3.2776
H -3.6281 0.0002 -1.0077
O -2.2589 -1.3696 0.8475
H -1.2342 -2.0788 3.0655
C -3.2482 -2.6505 2.5710
H -3.7102 -1.7380 2.9592
H 3.0811 5.8994 -1.4456
H 3.8990 0.7317 1.5902
H -3.7726 -2.9946 -1.5899
H -1.4273 -2.1002 -0.8892
H 3.3574 1.9403 -2.1165
C 2.7622 0.0426 -0.0550
H -5.0345 -3.2154 0.5014
H 3.5802 0.2841 -0.7332
H -2.4180 -2.2520 5.0447
H 2.8050 3.8952 -3.3119
H 0.2797 0.3063 0.9576
O -2.0895 -3.0748 4.6784
H 2.2183 0.4973 1.9885
H 2.9003 -1.0092 0.2161
C -3.0899 -2.5028 1.0721
S 1.0605 1.7845 -1.5158
H 4.4371 4.7813 -1.7201
H 3.0242 2.9114 1.9188
N -1.0123 -0.1078 -0.6685
C -4.1790 -2.0853 -1.1379
C -1.9279 -1.1894 -0.5386
H -2.9215 -0.8364 -2.3937
C 2.6348 2.3819 1.0488
C 3.2971 2.9622 -0.1787
C -3.1885 -0.9439 -1.3428
H 4.3588 2.6731 -0.2022
C 2.6785 2.5809 -1.5572
H -5.1181 -1.8715 -1.6482
C 1.4386 0.1202 -0.8355
C 0.2507 -0.2807 0.0392
C 3.3841 4.8563 -1.4222
C 1.5593 -0.8667 -1.9873
O 3.2149 4.3790 -0.0998
O 0.9560 -1.9036 -2.0844
H 0.3644 -1.3293 0.3156
H 1.4751 4.2700 -2.2085
H -3.9254 -3.4797 2.7837
C 2.5124 3.9383 -2.2655
H -1.4600 0.7584 -0.4024
O 2.4899 -0.4913 -2.8906
H -2.5807 -3.3933 0.6699
H 2.5090 -1.1889 -3.5576
H -4.9371 -1.4771 0.7909

Structure: O=C(O)[C@@]1(CN[C@@H]2CCC[C@H](CCO)O2)CCC[C@@H]2OCC[C@@H]2S1